Heats of reaction (calculated, isolated molecules, 298.15 K, ±0.8 kcal/mol)

reaction	type	heat of reaction (kcal/mol)	Gibbs energy of reaction (kcal/mol)	log10 K
COC(=O)c1ccc(C=O)cn1 + CN (methylamine) = CN=Cc1ccc(C(=O)OC)nc1 + O (water)	imine formation with methylamine	-6.6	-5.3	3.9
COC(=O)c1ccc(C=O)cn1 + NO (hydroxylamine) = COC(=O)c1ccc(C=NO)cn1 + O (water)	oxime formation	-13.8	-12.4	9.1
COC(=O)c1ccc(C=O)cn1 + ClCl (chlorine) = COC(=O)c1cc(Cl)c(C=O)cn1 + Cl (hydrogen chloride)	chlorination of the aromatic ring	-26.6	-26.3	19.3
COC(=O)c1ccc(C=O)cn1 + ClCl (chlorine) = COC(=O)c1ccc(C=O)c(Cl)n1 + Cl (hydrogen chloride)	chlorination of the aromatic ring	-28.9	-28.4	20.8